# Reaction energies, calculated (gas phase, 298.15 K, ±3 kJ/mol)

reaction	type	reaction enthalpy (kJ/mol)	ΔG (kJ/mol)	log10 K
C=Cc1cc([N+](=O)[O-])c(N)o1 + C=CC=C = Nc1oc(C2CC=CCC2)cc1[N+](=O)[O-]	Diels-Alder reaction with 1,3-butadiene	-154.1	-92.7	16.2
C=Cc1cc([N+](=O)[O-])c(N)o1 + 3 [H][H] = C=Cc1cc(N)c(N)o1 + 2 O	reduction of the nitro group with hydrogen	-424.2	-412.6	72.3
C=Cc1cc([N+](=O)[O-])c(N)o1 + O = CC(O)c1cc([N+](=O)[O-])c(N)o1	addition of water to the C=C bond	-30.7	15.1	-2.6
C=Cc1cc([N+](=O)[O-])c(N)o1 + BrBr = Nc1oc(C(Br)CBr)cc1[N+](=O)[O-]	addition of bromine to the C=C bond	-100.2	-52.2	9.2
C=Cc1cc([N+](=O)[O-])c(N)o1 + O[N+](=O)[O-] = C=Cc1oc(N)c([N+](=O)[O-])c1[N+](=O)[O-] + O	nitration of the aromatic ring with nitric acid	-77.0	-72.2	12.7
C=Cc1cc([N+](=O)[O-])c(N)o1 + Cl = CC(Cl)c1cc([N+](=O)[O-])c(N)o1	addition of hydrogen chloride to the C=C bond	-49.1	-4.9	0.9
C=Cc1cc([N+](=O)[O-])c(N)o1 + ClCl = C=Cc1oc(N)c([N+](=O)[O-])c1Cl + Cl	chlorination of the aromatic ring	-97.2	-95.9	16.8
C=Cc1cc([N+](=O)[O-])c(N)o1 + Br = Nc1oc(CCBr)cc1[N+](=O)[O-]	addition of hydrogen bromide to the C=C bond	-54.7	-9.1	1.6